## Computed enthalpies of isomers of C16H28OS (isolated molecules, 298.15 K, ±0.3 kcal/mol)

isomer,enthalpy above the lowest of these (kcal/mol)
O[C@@H](C1CCCCC1)[C@]12CCCSC[C@@H]1CCC2,5.0
O[C@@H](C1CCCCC1)[C@@]12CCCSC[C@@H]1CCC2,1.9
O[C@@H](C1CCCCC1)[C@@]12CCCSC[C@H]1CCC2,1.0
O[C@@H](C1CCCCC1)[C@]12CCCSC[C@H]1CCC2,0.0